Conformers (computed, isolated molecules, atoms numbered as in the SMILES, hydrogens last, machine-learned potential, ±0.1 kcal/mol):

Clc1nnn(Cc2nnco2)n1

{"conformer": "1", "shape": "N4-N5-C6-C7 113°; N5-C6-C7-N8 132°", "energy_above_the_lowest_kcal_per_mol": 0.00}
{"conformer": "2", "shape": "N4-N5-C6-C7 -99°; N5-C6-C7-N8 115°", "energy_above_the_lowest_kcal_per_mol": 0.63}

COc1ccc(N(C)CCCO)c2cncc(F)c12

{"conformer": "1", "shape": "C1-O2-C3-C4 -1°; C5-C6-N7-C8 97°; C6-N7-C9-C10 -61°; N7-C9-C10-C11 -43°; C9-C10-C11-O12 -48°", "energy_above_the_lowest_kcal_per_mol": 0.00}
{"conformer": "2", "shape": "C1-O2-C3-C4 -97°; C5-C6-N7-C8 -105°; C6-N7-C9-C10 162°; N7-C9-C10-C11 -62°; C9-C10-C11-O12 68°", "energy_above_the_lowest_kcal_per_mol": 1.79}
{"conformer": "3", "shape": "C1-O2-C3-C4 0°; C5-C6-N7-C8 -99°; C6-N7-C9-C10 60°; N7-C9-C10-C11 54°; C9-C10-C11-O12 178°", "energy_above_the_lowest_kcal_per_mol": 1.88}
{"conformer": "4", "shape": "C1-O2-C3-C4 0°; C5-C6-N7-C8 105°; C6-N7-C9-C10 -161°; N7-C9-C10-C11 176°; C9-C10-C11-O12 -61°", "energy_above_the_lowest_kcal_per_mol": 2.00}
{"conformer": "5", "shape": "C1-O2-C3-C4 0°; C5-C6-N7-C8 -95°; C6-N7-C9-C10 78°; N7-C9-C10-C11 -70°; C9-C10-C11-O12 -61°", "energy_above_the_lowest_kcal_per_mol": 2.48}

NC/C=C/c1ccccc1

{"conformer": "1", "shape": "H11-N1-C2-C3 177°; N1-C2-C3-C4 124°; C3-C4-C5-C6 176°", "energy_above_the_lowest_kcal_per_mol": 0.00}
{"conformer": "2", "shape": "H11-N1-C2-C3 -59°; N1-C2-C3-C4 0°; C3-C4-C5-C6 -171°", "energy_above_the_lowest_kcal_per_mol": 0.17}
{"conformer": "3", "shape": "H11-N1-C2-C3 174°; N1-C2-C3-C4 -6°; C3-C4-C5-C6 -15°", "energy_above_the_lowest_kcal_per_mol": 0.38}
{"conformer": "4", "shape": "H11-N1-C2-C3 56°; N1-C2-C3-C4 121°; C3-C4-C5-C6 -16°", "energy_above_the_lowest_kcal_per_mol": 1.73}
{"conformer": "5", "shape": "H11-N1-C2-C3 -60°; N1-C2-C3-C4 -120°; C3-C4-C5-C6 -9°", "energy_above_the_lowest_kcal_per_mol": 1.75}

NC/C=C\c1ccccc1

{"conformer": "1", "shape": "H11-N1-C2-C3 176°; N1-C2-C3-C4 141°; C3-C4-C5-C6 39°", "energy_above_the_lowest_kcal_per_mol": 0.00}
{"conformer": "2", "shape": "H11-N1-C2-C3 59°; N1-C2-C3-C4 132°; C3-C4-C5-C6 38°", "energy_above_the_lowest_kcal_per_mol": 0.18}
{"conformer": "3", "shape": "H11-N1-C2-C3 64°; N1-C2-C3-C4 108°; C3-C4-C5-C6 141°", "energy_above_the_lowest_kcal_per_mol": 0.54}
{"conformer": "4", "shape": "H11-N1-C2-C3 -177°; N1-C2-C3-C4 60°; C3-C4-C5-C6 -146°", "energy_above_the_lowest_kcal_per_mol": 2.65}
{"conformer": "5", "shape": "H11-N1-C2-C3 59°; N1-C2-C3-C4 0°; C3-C4-C5-C6 -91°", "energy_above_the_lowest_kcal_per_mol": 3.13}

CO[SiH2]C[Si](C)(C)C

{"conformer": "1", "shape": "C1-O2-Si3-C4 177°; O2-Si3-C4-Si5 45°; Si3-C4-Si5-C6 44°", "energy_above_the_lowest_kcal_per_mol": 0.00}
{"conformer": "2", "shape": "C1-O2-Si3-C4 69°; O2-Si3-C4-Si5 54°; Si3-C4-Si5-C6 172°", "energy_above_the_lowest_kcal_per_mol": 0.55}
{"conformer": "3", "shape": "C1-O2-Si3-C4 -180°; O2-Si3-C4-Si5 180°; Si3-C4-Si5-C6 180°", "energy_above_the_lowest_kcal_per_mol": 0.68}
{"conformer": "4", "shape": "C1-O2-Si3-C4 65°; O2-Si3-C4-Si5 179°; Si3-C4-Si5-C6 -56°", "energy_above_the_lowest_kcal_per_mol": 1.05}

CN(C)[C@@H]1C[C@H]1c1ccccc1

{"conformer": "1", "shape": "C1-N2-C4-C5 153°; C5-C6-C7-C8 132°", "energy_above_the_lowest_kcal_per_mol": 0.00}
{"conformer": "2", "shape": "C1-N2-C4-C5 20°; C5-C6-C7-C8 -153°", "energy_above_the_lowest_kcal_per_mol": 2.59}
{"conformer": "3", "shape": "C1-N2-C4-C5 -76°; C5-C6-C7-C8 131°", "energy_above_the_lowest_kcal_per_mol": 4.15}